Conformers, computed (gas phase, atoms numbered as in the SMILES, hydrogens last, ±0.1 kcal/mol)

**C=Cc1c(CO)cccc1C(=O)OC1CCCCCC1**

conformer: shape, energy above the lowest (kcal/mol)
1: C1-C2-C3-C4 -65°; C3-C4-C5-O6 -58°; C4-C5-O6-H26 72°; C9-C10-C11-O12 -157°; C10-C11-O13-C14 -180°, 0.00
2: C1-C2-C3-C4 58°; C3-C4-C5-O6 -87°; C4-C5-O6-H26 -53°; C9-C10-C11-O12 -22°; C10-C11-O13-C14 178°, 0.15
3: C1-C2-C3-C4 67°; C3-C4-C5-O6 165°; C4-C5-O6-H26 178°; C9-C10-C11-O12 153°; C10-C11-O13-C14 176°, 0.34
4: C1-C2-C3-C4 -72°; C3-C4-C5-O6 -178°; C4-C5-O6-H26 -77°; C9-C10-C11-O12 -156°; C10-C11-O13-C14 -178°, 0.94
5: C1-C2-C3-C4 -77°; C3-C4-C5-O6 -170°; C4-C5-O6-H26 -177°; C9-C10-C11-O12 27°; C10-C11-O13-C14 -176°, 1.03

**CP(C)[C@H]1CSC[C@H]2CCC[C@](Oc3ccccc3)(S(N)(=O)=O)[C@H]21**

1: C1-P2-C4-C5 -33°; C11-C12-O13-C14 -18°; C12-O13-C14-C15 85°; C11-C12-S20-N21 170°; C12-S20-N21-H48 -92°, 0.00
2: C1-P2-C4-C5 72°; C11-C12-O13-C14 -13°; C12-O13-C14-C15 -98°; C11-C12-S20-N21 165°; C12-S20-N21-H48 -92°, 1.41
3: C1-P2-C4-C5 66°; C11-C12-O13-C14 -178°; C12-O13-C14-C15 -6°; C11-C12-S20-N21 83°; C12-S20-N21-H48 65°, 2.30
4: C1-P2-C4-C5 -2°; C11-C12-O13-C14 -39°; C12-O13-C14-C15 -95°; C11-C12-S20-N21 -82°; C12-S20-N21-H48 -114°, 3.02
5: C1-P2-C4-C5 66°; C11-C12-O13-C14 -61°; C12-O13-C14-C15 78°; C11-C12-S20-N21 47°; C12-S20-N21-H48 99°, 3.74

**CP(C)[C@H]1CSC[C@H]2CCC[C@@](Oc3ccccc3)(S(N)(=O)=O)[C@H]21**

1: C1-P2-C4-C5 163°; C11-C12-O13-C14 65°; C12-O13-C14-C15 -78°; C11-C12-S20-N21 -48°; C12-S20-N21-H48 130°; P2 on C4 equatorial; C9 on C8 equatorial; C12 on C24 axial; C7 on C8 axial; O13 on C12 equatorial; S20 on C12 axial; C4 on C24 equatorial, 0.00
2: C1-P2-C4-C5 -40°; C11-C12-O13-C14 -21°; C12-O13-C14-C15 -93°; C11-C12-S20-N21 -57°; C12-S20-N21-H48 -105°; P2 on C4 equatorial; C9 on C8 equatorial; C12 on C24 axial; C7 on C8 axial; O13 on C12 equatorial; S20 on C12 axial; C4 on C24 equatorial, 0.56
3: C1-P2-C4-C5 -37°; C11-C12-O13-C14 -6°; C12-O13-C14-C15 -102°; C11-C12-S20-N21 75°; C12-S20-N21-H48 -130°; P2 on C4 equatorial; C9 on C8 equatorial; C12 on C24 axial; C7 on C8 axial; O13 on C12 equatorial; S20 on C12 axial; C4 on C24 equatorial, 3.69

**CP(C)[C@H]1CSC[C@H]2CCC[C@@](Oc3ccccc3)(S(N)(=O)=O)[C@@H]21**

1: C1-P2-C4-C5 56°; C11-C12-O13-C14 66°; C12-O13-C14-C15 -76°; C11-C12-S20-N21 -53°; C12-S20-N21-H48 73°, 0.00
2: C1-P2-C4-C5 160°; C11-C12-O13-C14 11°; C12-O13-C14-C15 78°; C11-C12-S20-N21 65°; C12-S20-N21-H48 -119°, 1.15
3: C1-P2-C4-C5 55°; C11-C12-O13-C14 47°; C12-O13-C14-C15 -6°; C11-C12-S20-N21 -49°; C12-S20-N21-H48 128°, 2.29